Computed conformers (isolated molecules, atoms numbered as in the SMILES, hydrogens last, machine-learned potential, ±0.1 kcal/mol)

C#C[C@H]1C(=O)NC(=O)[C@@H]1C=C

conformer,shape,energy above the lowest (kcal/mol)
1,C7-C9-C10-C11 -139°,0.00
2,C7-C9-C10-C11 124°,0.64
3,C7-C9-C10-C11 1°,1.03

N[C@H](Cc1ccccc1)CC1CCC1

conformer,shape,energy above the lowest (kcal/mol)
1,H15-N1-C2-C3 -176°; N1-C2-C3-C4 -63°; C2-C3-C4-C5 -92°; N1-C2-C10-C11 -172°; C2-C10-C11-C12 63°,0.00
2,H15-N1-C2-C3 -177°; N1-C2-C3-C4 65°; C2-C3-C4-C5 -101°; N1-C2-C10-C11 -168°; C2-C10-C11-C12 74°,0.39
3,H15-N1-C2-C3 -175°; N1-C2-C3-C4 62°; C2-C3-C4-C5 -102°; N1-C2-C10-C11 -61°; C2-C10-C11-C12 88°,0.56
4,H15-N1-C2-C3 61°; N1-C2-C3-C4 173°; C2-C3-C4-C5 -71°; N1-C2-C10-C11 -67°; C2-C10-C11-C12 -76°,0.76
5,H15-N1-C2-C3 -179°; N1-C2-C3-C4 173°; C2-C3-C4-C5 116°; N1-C2-C10-C11 -164°; C2-C10-C11-C12 166°,0.87

C[S@](=O)[C@H]1CC[C@@H]1CCO

conformer,shape,energy above the lowest (kcal/mol)
1,C1-S2-C4-C5 -68°; C6-C7-C8-C9 -160°; C7-C8-C9-O10 -50°; C8-C9-O10-H24 107°; hydrogen bond O10-H···O3 1.87 Å,0.00
2,C1-S2-C4-C5 64°; C6-C7-C8-C9 -175°; C7-C8-C9-O10 178°; C8-C9-O10-H24 178°,2.82
3,C1-S2-C4-C5 67°; C6-C7-C8-C9 -171°; C7-C8-C9-O10 -63°; C8-C9-O10-H24 169°,2.88
4,C1-S2-C4-C5 67°; C6-C7-C8-C9 68°; C7-C8-C9-O10 59°; C8-C9-O10-H24 62°,3.10